Computed reaction thermochemistry (isolated molecules, 298.15 K, ±3 kJ/mol)

reaction	heat of reaction (kJ/mol)
COC1CC(S)C(C(C)(C)CNO)C1 + chlorine, ClCl = COC1(Cl)CC(S)C(C(C)(C)CNO)C1 + hydrogen chloride, Cl	-151.4
COC1CC(S)C(C(C)(C)CNO)C1 + methane, C = ethane, CC + COC1CC(S)C(C(C)CNO)C1	17.1
COC1CC(S)C(C(C)(C)CNO)C1 + methane, C = CC(C)CNO + COC1CC(C)C(S)C1	7.6
COC1CC(S)C(C(C)(C)CNO)C1 + chlorine, ClCl = COC1CC(C(C)(C)CNO)C(S)(Cl)C1 + hydrogen chloride, Cl	-109.3